**Calculated binding of pairs of molecules (gas phase, best geometry found, against the relaxed molecules far apart, from a machine-learned potential, ±0.4 kJ/mol)**

pair: energy gained on contact (kJ/mol), closest contact
N#CCC(O)O with FC(F)F: 22, H···F 2.11 Å

16
N#CCC(O)O and FC(F)F, energy gained on contact 22 kJ/mol
N -0.477 0.342 2.009
C 0.315 -0.386 1.589
C 1.284 -1.313 1.009
C 1.331 -1.168 -0.511
O 0.106 -1.420 -1.120
O 1.795 0.129 -0.764
H 0.991 -2.330 1.262
H 2.268 -1.111 1.427
H 2.012 -1.921 -0.911
H -0.517 -0.732 -0.855
H 1.791 0.260 -1.716
F -1.438 2.876 -0.804
C -2.164 1.931 -0.215
F -3.448 2.257 -0.325
F -1.975 0.788 -0.897
H -1.872 1.797 0.820